## Geometry (computed, gas phase, Å, at the energy minimum)

48
C19H25ClFNO
H -1.425 -1.887 -1.026
H 2.030 0.683 -1.138
H 1.660 1.093 0.998
H 0.134 1.856 -0.549
H 4.304 0.900 5.886
H 0.471 -1.844 -3.419
C 0.531 -0.843 3.445
H -1.731 2.857 -1.161
H 3.235 1.019 2.594
C -1.197 -1.738 -2.084
H -1.804 -2.457 -2.640
C -1.840 2.109 -1.951
C -1.461 0.730 -1.405
H 0.445 -3.117 -2.218
H 1.030 0.598 -2.560
C 4.401 0.365 4.942
H -3.956 1.957 -1.663
H 4.900 1.010 4.223
H -0.436 -1.157 3.093
O -0.988 -0.583 1.059
N 0.990 0.480 1.427
C 0.269 -2.050 -2.363
F 0.214 -2.066 5.404
H -1.139 2.385 -2.748
Cl 2.729 -1.471 6.727
C 1.269 -1.280 -1.510
H -3.722 -0.601 -2.193
C -1.614 -0.325 -2.510
C 1.352 -0.010 2.689
H 5.032 -0.504 5.130
H 1.209 -1.633 -0.476
C -0.105 0.153 0.665
H -0.982 -0.026 -3.357
C 0.997 -1.266 4.676
C -3.058 -0.311 -3.015
C 2.600 0.372 3.188
C -0.080 0.795 -0.722
C -3.466 1.056 -3.548
H 2.277 -1.523 -1.853
H -2.184 0.468 -0.626
C 1.111 0.240 -1.531
C 2.232 -0.893 5.181
H -3.498 3.118 -2.897
H -2.854 1.293 -4.424
H -4.505 1.040 -3.882
C 3.058 -0.056 4.427
C -3.264 2.133 -2.491
H -3.172 -1.067 -3.794
SMILES: Cc1cc(NC(=O)[C@H]2CCCC[C@H]3CCCC[C@@H]32)cc(F)c1Cl